# Geometry and vibrations (computed, gas phase, Å, at the energy minimum)

## N#CC/C=C\CC=O, C6H7NO

15
N#CC/C=C\CC=O
N 2.2404 -0.9172 1.0393
C 1.8597 -0.1845 0.2300
C 1.3418 0.7407 -0.7774
C 0.0538 1.4163 -0.3775
C -0.9664 0.8869 0.3001
C -1.0741 -0.5101 0.8343
C -0.8828 -1.6165 -0.1731
O -0.6402 -1.4574 -1.3437
H 1.1953 0.1812 -1.7028
H 2.1099 1.4908 -0.9599
H -0.0397 2.4409 -0.7122
H -1.8177 1.5311 0.4765
H -2.0537 -0.6698 1.2903
H -0.3474 -0.7000 1.6301
H -0.9790 -2.6326 0.2461

Harmonic vibrations (cm^-1): 61, 112, 136, 161, 188, 273, 354, 400, 473, 623, 670, 734, 836, 846, 891, 944, 981, 996, 1047, 1078, 1240, 1254, 1268, 1359, 1362, 1411, 1431, 1461, 1463, 1707, 1783, 2297, 2947, 3035, 3059, 3075, 3108, 3167, 3188
Zero-point energy: 307.6 kJ/mol
Entropy at 298.15 K (vibrations below 60 cm^-1 counted as 60): 376.7 J/(mol K)
Rotational constants (GHz): 2.570, 1.934, 1.575

## O=C(CCl)/N=C/CO, C4H6ClNO2

14
O=C(CCl)/N=C/CO
O -1.8055 0.2542 -1.5570
C -1.3034 -0.3322 -0.6309
C -2.0834 -1.2977 0.2287
Cl -1.9490 -0.8461 1.9443
N 0.0663 -0.2524 -0.3117
C 0.5689 0.9063 -0.1724
C 2.0263 1.0557 0.1020
O 2.7037 -0.1669 0.1358
H -3.1281 -1.2643 -0.0553
H -1.6817 -2.3016 0.1227
H -0.0364 1.8114 -0.2394
H 2.1390 1.5895 1.0524
H 2.4505 1.7000 -0.6749
H 2.0327 -0.8558 0.0557

Harmonic vibrations (cm^-1): 34, 50, 97, 152, 206, 217, 287, 364, 407, 590, 649, 681, 806, 866, 904, 948, 973, 1076, 1146, 1164, 1266, 1266, 1294, 1323, 1381, 1463, 1470, 1495, 1714, 1771, 3007, 3036, 3089, 3103, 3186, 3746
Zero-point energy: 270.5 kJ/mol
Entropy at 298.15 K (vibrations below 60 cm^-1 counted as 60): 397.8 J/(mol K)
Rotational constants (GHz): 2.503, 0.977, 0.783

## O=C(O)CC[C@H](O)[C@@H](O)C(=O)O, C6H10O6

22
O=C(O)CC[C@H](O)[C@@H](O)C(=O)O
O -2.4691 -0.9731 -0.7256
C -1.8555 -0.8148 -1.7575
O -2.3961 -1.1059 -2.9463
C -0.4486 -0.3089 -1.8915
C 0.1260 0.3773 -0.6585
C 0.3508 -0.5212 0.5538
O -0.7962 -0.6396 1.3901
C 1.4540 0.0209 1.4635
O 2.6862 -0.0411 0.8057
C 1.1820 1.4548 1.9073
O 2.0278 2.3061 1.8021
O -0.0185 1.6937 2.4234
H -3.2830 -1.4484 -2.7747
H 0.1655 -1.1690 -2.1707
H -0.4280 0.3613 -2.7501
H 1.0975 0.7823 -0.9440
H -0.5040 1.2185 -0.3620
H 0.6785 -1.5121 0.2235
H -1.5588 -0.7970 0.8110
H 1.4587 -0.6005 2.3661
H 3.0973 0.8234 0.9464
H -0.5662 0.8933 2.2880

Harmonic vibrations (cm^-1): 32, 53, 83, 100, 147, 178, 237, 263, 292, 322, 403, 447, 457, 491, 522, 560, 570, 632, 654, 685, 695, 776, 799, 827, 860, 911, 931, 1047, 1063, 1101, 1128, 1158, 1187, 1219, 1258, 1261, 1293, 1306, 1337, 1351, 1369, 1414, 1437, 1444, 1464, 1476, 1480, 1491, 1788, 1825, 3016, 3024, 3047, 3051, 3102, 3106, 3486, 3634, 3711, 3766
Zero-point energy: 459.2 kJ/mol
Entropy at 298.15 K (vibrations below 60 cm^-1 counted as 60): 451.8 J/(mol K)
Rotational constants (GHz): 1.917, 0.477, 0.441

## COc1ccc(C[C@H](O)N(C)C)cc1, C11H17NO2

31
COc1ccc(C[C@H](O)N(C)C)cc1
C 1.6328 4.9795 -1.0564
O 2.0979 4.0286 -0.1191
C 1.3227 2.9285 0.0738
C 1.7965 2.0103 1.0146
C 1.0764 0.8619 1.2850
C -0.1344 0.5910 0.6351
C -0.8786 -0.6872 0.9054
C -0.2663 -1.8540 0.1328
O -0.3943 -1.6420 -1.2774
N -0.8371 -3.1185 0.4911
C -2.2557 -3.2482 0.1888
C -0.0933 -4.2239 -0.0957
C -0.5902 1.5162 -0.2955
C 0.1240 2.6821 -0.5848
H 2.3714 5.7735 -1.0698
H 0.6654 5.3869 -0.7577
H 1.5492 4.5430 -2.0531
H 2.7262 2.2231 1.5226
H 1.4525 0.1627 2.0214
H -0.8433 -0.9328 1.9673
H -1.9221 -0.5717 0.6149
H 0.7984 -1.9122 0.3842
H -0.0246 -0.7774 -1.4783
H -2.8296 -2.4889 0.7137
H -2.5921 -4.2211 0.5429
H -2.4676 -3.1748 -0.8833
H 0.9639 -4.1145 0.1411
H -0.4468 -5.1590 0.3360
H -0.2019 -4.2756 -1.1847
H -1.5283 1.3373 -0.8058
H -0.2709 3.3774 -1.3090

Harmonic vibrations (cm^-1): 38, 46, 53, 88, 99, 171, 207, 220, 236, 242, 263, 281, 313, 331, 354, 374, 426, 430, 466, 513, 546, 569, 613, 647, 732, 766, 825, 837, 843, 874, 893, 951, 979, 1023, 1032, 1059, 1072, 1082, 1090, 1120, 1128, 1183, 1185, 1193, 1196, 1214, 1234, 1237, 1268, 1288, 1317, 1337, 1350, 1356, 1381, 1437, 1442, 1454, 1479, 1480, 1487, 1492, 1506, 1507, 1513, 1518, 1528, 1555, 1628, 1665, 2996, 3001, 3008, 3022, 3057, 3082, 3090, 3092, 3113, 3121, 3135, 3160, 3172, 3173, 3205, 3219, 3806
Zero-point energy: 704.1 kJ/mol
Entropy at 298.15 K (vibrations below 60 cm^-1 counted as 60): 502.4 J/(mol K)
Rotational constants (GHz): 2.129, 0.270, 0.263